**Calculated reaction enthalpies from bond strengths (gas phase, 298.15 K, bond dissociation enthalpies in kcal/mol, machine-learned potential, ±0.5 kcal/mol)**

Fc1ccc(-c2ccccc2)nn1 + hydrogen peroxide (OO) → Oc1ccc(F)nn1 + phenol (Oc1ccccc1)
Broken: C-C in Fc1ccc(-c2ccccc2)nn1 116.5, O-O in hydrogen peroxide (OO) 50.1
Formed: C-O in Oc1ccc(F)nn1 115.8, C-O in phenol (Oc1ccccc1) 111.3
ΔH = 166.6 - 227.1 = -60.5 kcal/mol

C=CC(C)CC[N+](=O)[O-] + bromine (BrBr) → bromomethane (CBr) + C=CC(Br)CC[N+](=O)[O-]
Broken: C-C in C=CC(C)CC[N+](=O)[O-] 76.3, Br-Br in bromine (BrBr) 46.0
Formed: C-Br in bromomethane (CBr) 70.2, C-Br in C=CC(Br)CC[N+](=O)[O-] 57.0
ΔH = 122.3 - 127.2 = -4.9 kcal/mol

CC(C)(C)C=CCl + methane (C) → neopentane (CC(C)(C)C) + vinyl chloride (C=CCl)
Broken: C-C in CC(C)(C)C=CCl 99.0, C-H in methane (C) 104.7
Formed: C-C in neopentane (CC(C)(C)C) 87.6, C-H in vinyl chloride (C=CCl) 112.2
ΔH = 203.7 - 199.8 = 3.9 kcal/mol